## Calculated torsional energies of O=[N+]([O-])c1ccc([C@@H]2CC[C@@H]2Br)cc1 (gas phase, the rest relaxed at each angle, atoms numbered as in the SMILES, hydrogens last, machine-learned potential, ±0.004 eV)

C6-C7-C8-C9 angle (degrees)	relative energy (eV)
0	0.006
30	0.013
60	0.087
90	0.178
120	0.111
150	0.008
180	0.006
210	0.014
240	0.077
270	0.176
300	0.101
330	0.006